Isomers of C12H17N3O6S, calculated (gas phase, 298.15 K, ±0.3 kcal/mol):

isomer: relative enthalpy (kcal/mol)
CO[C@]1(S(=O)(=O)c2nc(C(N)=O)no2)CCC[C@H]2CC[C@]21O: 0.0
CO[C@]1(S(=O)(=O)c2nc(C(N)=O)no2)CCC[C@@H]2CC[C@@]21O: 1.4
CO[C@]1(S(=O)(=O)c2nc(C(N)=O)no2)CCC[C@H]2CC[C@@]21O: 4.4
CO[C@]1(S(=O)(=O)c2nc(C(N)=O)no2)CCC[C@@H]2CC[C@]21O: 7.8